## Computed reaction enthalpies from bond strengths (gas phase, 298.15 K, bond dissociation enthalpies in kJ/mol, from a machine-learned potential, ±2 kJ/mol)

NCc1ncc(N)cn1 + hydrogen bromide, Br → NCc1ncc(Br)cn1 + ammonia, N: ΔH 11 kJ/mol
  broken: C-N in NCc1ncc(N)cn1 439, Br-H in hydrogen bromide, Br 365
  formed: C-Br in NCc1ncc(Br)cn1 344, N-H in ammonia, N 449

Nc1cnc(N)nc1 + hydrogen peroxide, OO → Nc1ncc(O)cn1 + hydroxylamine, NO: ΔH -84 kJ/mol
  broken: C-N in Nc1cnc(N)nc1 433, O-O in hydrogen peroxide, OO 210
  formed: C-O in Nc1ncc(O)cn1 461, N-O in hydroxylamine, NO 266